Bond dissociation enthalpies (computed, gas phase, 298.15 K, some bonds left out, ±1.8 kJ/mol)

**CN=CC#N**

bond: radicals formed, bond dissociation enthalpy (kJ/mol)
- C-N: [CH3] (methyl radical) + [N]=CC#N, 329.1
- C-H: [CH2]N=CC#N + [H] (hydrogen atom), 354.0
- C-H: CN=[C]C#N + [H] (hydrogen atom), 401.4
- C-C: [CH]=NC + [C]#N, 481.6

**CN=CC(=O)O**

- C-N: [CH3] (methyl radical) + [N]=CC(=O)O, 330.1
- C-H: [CH2]N=CC(=O)O + [H] (hydrogen atom), 364.3
- C-C: [CH]=NC + O=[C]O, 379.7
- C-H: CN=[C]C(=O)O + [H] (hydrogen atom), 418.2
- C-O: CN=C[C]=O + [OH] (hydroxyl radical), 467.7

**CN=CC(=O)OC**

- C-N: [CH3] (methyl radical) + COC(=O)C=[N], 316.2
- C-H: [CH2]N=CC(=O)OC + [H] (hydrogen atom), 360.4
- C-C: [CH]=NC + CO[C]=O, 372.1
- C-H: CN=[C]C(=O)OC + [H] (hydrogen atom), 405.7
- C-O: CN=C[C]=O + C[O] (methoxy radical), 418.7

**CN=CC(C)C**

- C-N: [CH3] (methyl radical) + CC(C)C=[N], 309.4
- C-C: C[CH]C=NC + [CH3] (methyl radical), 319.4
- C-H: CN=C[C](C)C + [H] (hydrogen atom), 351.5
- C-C: [CH]=NC + C[CH]C (isopropyl radical), 369.0
- C-H: [CH2]N=CC(C)C + [H] (hydrogen atom), 373.7
- C-H: CN=[C]C(C)C + [H] (hydrogen atom), 405.2
- C-H: [CH2]C(C)C=NC + [H] (hydrogen atom), 426.4